# Calculated reaction thermochemistry (gas phase, 298.15 K, ±3 kJ/mol)

reaction: heat of reaction (kJ/mol), ΔG (kJ/mol)
- CN(C)c1ncccc1C(F)F + ClCl -> CN(CCl)c1ncccc1C(F)F + Cl: -133, -130
- CN(C)c1ncccc1C(F)F + ClCl -> CN(C)c1nccc(Cl)c1C(F)F + Cl: -108, -105
- CN(C)c1ncccc1C(F)F + ClCl -> CN(C)c1nc(Cl)ccc1C(F)F + Cl: -129, -127
- CN(C)c1ncccc1C(F)F + O[N+](=O)[O-] -> CN(C)c1nccc([N+](=O)[O-])c1C(F)F + O: -91, -84
- CN(C)c1ncccc1C(F)F + C -> Cc1cccnc1N(C)C + FCF: 24, 17
- CN(C)c1ncccc1C(F)F + O[N+](=O)[O-] -> CN(C)c1ncc([N+](=O)[O-])cc1C(F)F + O: -120, -115
- CN(C)c1ncccc1C(F)F + ClCl -> CN(C)c1ncccc1C(F)(F)Cl + Cl: -108, -104
- CN(C)c1ncccc1S(C)(=O)=O + O[N+](=O)[O-] -> CN(C)c1nc([N+](=O)[O-])ccc1S(C)(=O)=O + O: -116, -110
- CN(C)c1ncccc1S(C)(=O)=O + ClCl -> CN(C)c1nccc(Cl)c1S(C)(=O)=O + Cl: -86, -83
- CN(C)c1ncccc1S(C)(=O)=O + O[N+](=O)[O-] -> CN(C)c1ncc([N+](=O)[O-])cc1S(C)(=O)=O + O: -114, -109
- CN(C)c1ncccc1S(C)(=O)=O + ClCl -> CN(C)c1nc(Cl)ccc1S(C)(=O)=O + Cl: -128, -126
- CN(C)c1ncccc1S(C)(=O)=O + ClCl -> CN(CCl)c1ncccc1S(C)(=O)=O + Cl: -134, -131
- CN(C)c1ncccc1S(C)(=O)=O + ClCl -> CN(C)c1ncccc1S(=O)(=O)CCl + Cl: -99, -96
- COC(=O)c1ccccn1 + ClCl -> COC(=O)c1cc(Cl)ccn1 + Cl: -120, -118
- COC(=O)c1ccccn1 + O[N+](=O)[O-] -> COC(=O)c1ccc([N+](=O)[O-])cn1 + O: -114, -109
- COC(=O)c1ccccn1 + ClCl -> COC(=O)c1ncccc1Cl + Cl: -99, -98
- COC(=O)c1ccccn1 + O -> CO + O=C(O)c1ccccn1: 6, 3
- COC(=O)c1ccccn1 + ClCl -> O=C(OCCl)c1ccccn1 + Cl: -117, -114
- COC(=O)c1ccccn1 + O[N+](=O)[O-] -> COC(=O)c1cc([N+](=O)[O-])ccn1 + O: -113, -107